# Heats of reaction, calculated (gas phase, 298.15 K, machine-learned potential, ±0.6 kcal/mol)

reaction                                                                             reaction enthalpy (kcal/mol)
CC(C)(C)C=C=CBr + Cl (hydrogen chloride) -> CC(C)(C)C=C=CCl + Br (hydrogen bromide)  2.3
CC(C)(C)C=C=CBr + BrBr (bromine) -> CC(C)(C)C(Br)C(Br)=CBr                           -35.5
CC(C)C=C=C[Si](C)(C)C + Cl (hydrogen chloride) -> CC(C)C=C(Cl)C[Si](C)(C)C           -24.0
CC(C)C=C=C[Si](C)(C)C + O (water) -> CC(C)C=CC(O)[Si](C)(C)C                         -12.7
CC(C)C=C=Cc1ccco1 + Cl (hydrogen chloride) -> CC(C)CC(Cl)=Cc1ccco1                   -27.8
CC(C)C=C=Cc1ccco1 + C=CC=C (1,3-butadiene) -> CC(C)C1CC=CCC1=Cc1ccco1                -50.4
CC=C=CC + O (water) -> CC=CC(C)O                                                     -21.9
CC=C=CC + Cl (hydrogen chloride) -> CC=C(Cl)CC                                       -27.5
CC=C=CC#N + Cl (hydrogen chloride) -> CCC(Cl)=CC#N                                   -27.0
CC=C=CC#N + BrBr (bromine) -> CC=C(Br)C(Br)C#N                                       -32.7
CC=C=CC(=O)O + O (water) -> CCC(O)=CC(=O)O                                           -36.8
CC=C=CC(=O)O + C=CC=C (1,3-butadiene) -> CC1CC=CCC1=CC(=O)O                          -51.8